## Geometry (calculated, isolated molecules, Å, at the energy minimum)

### OB(O)c1cnc[nH]1, C3H5BN2O2

Rotational constants (GHz): 5.000, 1.462, 1.131

13
C3H5BN2O2
O -0.2833 -1.9401 1.6373
B 0.4012 -1.2336 0.6929
O 1.6279 -1.6827 0.2995
C -0.1195 0.0557 0.0281
C -1.2729 0.8012 0.1472
N -1.2613 1.8904 -0.6821
C -0.1062 1.8175 -1.3099
N 0.6118 0.7412 -0.9224
H -1.1324 -1.5593 1.8597
H 1.8825 -2.4862 0.7570
H -2.1172 0.6108 0.7894
H 0.2483 2.5173 -2.0465
H 1.5212 0.4679 -1.2501

### OCCc1cnc[nH]1, C5H8N2O

Rotational constants (GHz): 5.031, 1.417, 1.164

16
C5H8N2O
O -1.3561 0.1853 -1.7475
C -1.5584 0.9219 -0.5400
C -0.1924 1.2598 0.0240
C 0.5799 0.0641 0.4610
C 1.2166 -0.2487 1.6316
N 1.8202 -1.4844 1.5497
C 1.5477 -1.9122 0.3406
N 0.8079 -1.0145 -0.3610
H -2.2117 -0.0507 -2.1078
H -2.1104 1.8405 -0.7498
H -2.1241 0.3255 0.1795
H -0.3179 1.9185 0.8830
H 0.3590 1.8187 -0.7357
H 1.2783 0.3488 2.5247
H 1.8555 -2.8555 -0.0758
H 0.4060 -1.1169 -1.2764